**Proton affinities (computed, gas phase, 298.15 K, ±2 kJ/mol)**

COC(=O)CC1CC1:

ion formed: atom, proton affinity (kJ/mol)
- COC(=[OH+])CC1CC1: O, 854.1
- C[OH+]C(=O)CC1CC1: O, 770.7

O=Cc1cncc(C=O)c1:

- O=Cc1c[nH+]cc(C=O)c1: N, 880.5
- O=Cc1cncc(C=[OH+])c1: O, 790.5

O=Cc1ccc2cc[nH]c2c1:

- [OH+]=Cc1ccc2cc[nH]c2c1: O, 889.3